**Computed tautomeric equilibria (isolated molecules, 298.15 K, machine-learned potential, ±0.5 kcal/mol)**

{"tautomer_a": "C=C(O)Oc1ccc(SC)cc1", "tautomer_b": "CSc1ccc(OC(C)=O)cc1", "delta_h_a_to_b_kcal_per_mol": -24.5, "delta_g_a_to_b_kcal_per_mol": -24.9}